**Computed acidities of CC(=O)n1cccc1 (isolated molecules, 298.15 K, ±1.9 kJ/mol)**

ion formed	atom	deprotonation enthalpy (kJ/mol)
[CH2-]C(=O)n1cccc1	C	1504.2